Computed proton affinities (gas phase, 298.15 K, from a machine-learned potential, ±0.03 eV)

CC(=O)c1ccc2cccc(C(C)=O)c2c1:

ion formed: atom; proton affinity (eV)
- CC(=O)c1cccc2ccc(C(C)=[OH+])cc12: O; 9.136
- CC(=O)c1ccc2cccc(C(C)=[OH+])c2c1: O; 8.985

CC(=O)c1ccc2cccc(C(C)C)c2c1:

- CC(=[OH+])c1ccc2cccc(C(C)C)c2c1: O; 9.162

CC(=O)c1ccc2cccc(C(N)=O)c2c1:

- CC(=O)c1ccc2cccc(C(N)=[OH+])c2c1: O; 9.275
- CC(=[OH+])c1ccc2cccc(C(N)=O)c2c1: O; 9.162